Computed reaction thermochemistry (isolated molecules, 298.15 K, ±0.6 kcal/mol)

| reaction | heat of reaction (kcal/mol) | Gibbs energy of reaction (kcal/mol) | log10 K |
| --- | --- | --- | --- |
| COCC(C)S(C)(=O)=O + C → CC + COCCS(C)(=O)=O | 4.4 | 3.4 | -2.5 |
| NC(=O)C=CC=O + NO → NC(=O)C=CC=NO + O | -15.6 | -14.1 | 10.3 |
| O=C(O)NOC(F)(F)F + CN → CNC(=O)NOC(F)(F)F + O | -10.1 | -9.8 | 7.2 |